Tautomeric equilibria (calculated, gas phase, 298.15 K, ±1.9 kJ/mol):

tautomer A	tautomer B	ΔH (A to B) (kJ/mol)	ΔG (A to B) (kJ/mol)	B at equilibrium (%)
CN(CC#N)C(O)=CC#N	CN(CC#N)C(=O)CC#N	-52	-55	>99